## Geometry and vibrations (calculated, gas phase, Å, at the energy minimum)

### COC(=O)[C@H](C=O)C[Si](C)(C)C, C8H16O3Si

28
C8H16O3Si
C -1.1294 2.3306 -2.0071
H -0.1700 1.1270 1.6934
Si -0.9075 1.0414 -0.6764
H 1.0009 -1.3981 3.8921
H 1.1847 0.1540 -1.6526
H 0.8815 2.1152 0.6759
C 0.4940 -1.5001 -0.4576
H -1.7865 3.1322 -1.6666
H -2.4412 -0.4736 0.5536
H -1.5711 1.8989 -2.9063
H -0.1747 2.7789 -2.2853
H -0.7195 2.7025 1.1366
H 2.5421 -1.5303 2.9968
H 1.6995 0.0265 3.0686
H -0.2308 -0.6612 -2.3018
C 1.3425 -1.0804 0.7169
H -2.9980 -0.2258 -1.1023
O 0.7891 -1.4193 1.8881
O 0.7999 -3.5526 -1.6678
C 1.2714 -2.5191 -1.2672
H -3.2530 1.0243 0.1130
H -0.4274 -1.9655 -0.1152
C -0.1529 1.8158 0.8475
H 2.3067 -2.2207 -1.5082
O 2.4064 -0.5229 0.6130
C 1.5675 -1.0521 3.0358
C 0.2256 -0.2935 -1.3777
C -2.5497 0.2682 -0.2391

Vibrational wavenumbers, cm⁻¹: 15, 46, 60, 70, 94, 138, 151, 157, 163, 174, 179, 187, 206, 213, 221, 255, 274, 326, 334, 451, 478, 609, 649, 680, 692, 705, 708, 737, 770, 778, 821, 864, 869, 880, 929, 982, 1016, 1074, 1080, 1171, 1186, 1203, 1219, 1240, 1289, 1291, 1298, 1309, 1382, 1408, 1446, 1457, 1461, 1462, 1472, 1473, 1478, 1480, 1497, 1508, 1772, 1792, 2948, 3022, 3027, 3028, 3029, 3066, 3075, 3109, 3110, 3111, 3112, 3112, 3116, 3118, 3150, 3183
Zero-point energy: 143.9 kcal/mol
Entropy at 298.15 K (vibrations below 60 cm^-1 counted as 60): 542.1 J/(mol K)
Rotational constants (GHz): 0.927, 0.587, 0.445

### COC(=O)[C@H](C=O)Cc1ccccc1, C11H12O3

26
C11H12O3
C -0.9625 3.1338 -0.1542
H -2.2256 0.0495 1.9382
H -0.0574 0.0210 3.4408
O -0.2197 -1.8840 2.8215
H -0.7594 0.3886 -1.9006
H 3.2050 -1.0684 -2.6085
H -0.0162 2.9900 -0.6700
C 1.0118 -1.9087 -0.1616
C 2.1792 -1.9045 -0.9165
O -1.4644 1.8719 0.3063
C -1.3144 -1.0461 0.3269
H 2.9968 -2.5556 -0.6406
C -0.6631 1.2457 1.1788
C 1.2356 -0.2446 -2.3758
H -1.7173 3.5169 -0.8310
H -2.1480 -0.7144 -0.2897
H 1.3137 0.3991 -3.2410
C -0.4185 -0.7013 2.6939
C 2.2966 -1.0703 -2.0230
C 0.0683 -0.2499 -1.6198
O 0.3645 1.7112 1.5995
H 0.9235 -2.5585 0.6980
H -1.5426 -2.0428 0.7019
C -0.0561 -1.0765 -0.5022
H -0.8151 3.8099 0.6831
C -1.2148 -0.1119 1.5455

Vibrational wavenumbers, cm⁻¹: 26, 52, 65, 86, 98, 133, 161, 198, 205, 228, 334, 360, 374, 409, 414, 492, 550, 606, 629, 703, 715, 752, 764, 822, 841, 866, 891, 938, 979, 994, 1004, 1009, 1020, 1051, 1060, 1094, 1108, 1173, 1185, 1202, 1206, 1214, 1230, 1238, 1266, 1331, 1354, 1370, 1383, 1426, 1478, 1485, 1490, 1496, 1508, 1534, 1632, 1654, 1778, 1792, 2989, 3020, 3065, 3071, 3123, 3150, 3172, 3181, 3183, 3191, 3200, 3208
Zero-point energy: 131.5 kcal/mol
Entropy at 298.15 K (vibrations below 60 cm^-1 counted as 60): 484.2 J/(mol K)
Rotational constants (GHz): 0.870, 0.636, 0.440

### COC(=O)C[C@H](C=O)C(C)C, C8H14O3

25
C8H14O3
H -1.4415 -0.0482 0.4563
O -1.8161 2.4233 -1.5568
H 1.4635 -2.1876 -1.3617
C 0.2744 -0.4074 -1.6317
H 0.9175 1.4279 -0.7449
C -0.7287 0.7731 0.4368
H -0.7217 -2.0448 -2.6235
H -0.3806 1.9005 -2.8566
H -1.5621 -1.4830 -1.1870
C -0.0393 0.9178 -0.9104
H 2.0779 -0.7840 -0.4755
C -0.8122 1.8168 -1.8412
H -1.6401 -0.5420 -2.6748
H -0.0566 -0.6948 4.4901
C 1.1755 -1.3045 -0.7920
O -0.3133 -0.0353 2.6046
C -0.9869 -1.1551 -2.0532
C 0.5358 -0.1702 3.7498
H 0.8229 -0.1391 -2.5403
H 0.6551 -1.6513 0.1031
O 1.3771 1.0291 1.5866
H 1.4253 -0.7397 3.4940
H -1.3054 1.6782 0.6401
C 0.2461 0.6122 1.5711
H 0.8334 0.8082 4.1169

Vibrational wavenumbers, cm⁻¹: 27, 55, 71, 100, 140, 157, 177, 213, 227, 255, 273, 284, 318, 351, 415, 448, 538, 588, 649, 751, 792, 880, 919, 925, 931, 974, 1004, 1045, 1047, 1071, 1134, 1186, 1188, 1209, 1223, 1226, 1244, 1305, 1310, 1371, 1372, 1410, 1412, 1429, 1434, 1473, 1481, 1490, 1497, 1506, 1508, 1513, 1519, 1778, 1792, 2914, 3011, 3020, 3031, 3035, 3061, 3066, 3101, 3108, 3113, 3124, 3125, 3148, 3180
Zero-point energy: 133.9 kcal/mol
Entropy at 298.15 K (vibrations below 60 cm^-1 counted as 60): 469.8 J/(mol K)
Rotational constants (GHz): 1.571, 0.689, 0.569

### COC(=O)C[C@H](C=O)C1CCC1, C9H14O3

26
C9H14O3
H 2.2337 2.2298 1.6118
H 1.0132 -1.0938 0.8831
C 0.4193 -0.2963 2.7353
H 2.7473 2.1468 -1.2832
O -0.4323 -0.6021 3.5358
O -0.2320 -2.0186 -1.0748
H 1.1803 0.1960 -1.3144
C 0.6002 0.9829 0.6351
C 1.8776 2.1545 -0.6315
C 2.0299 1.5554 0.7830
H 1.3959 0.0870 3.0817
H -2.2857 -2.9249 -2.3745
H -0.1261 1.7227 0.9844
C -1.1473 -1.4419 -0.5420
C -2.4630 -1.8540 -2.4236
C 0.2647 -0.3759 1.2391
H -1.7438 -1.4056 -3.1039
C -1.1194 -0.8652 0.8472
H -1.4397 -1.6553 1.5293
H -3.4770 -1.6460 -2.7441
H 2.7652 0.7493 0.7865
H -1.8596 -0.0709 0.9283
C 0.7685 1.1141 -0.8974
H 1.4723 3.1640 -0.5872
O -2.3449 -1.2698 -1.1214
H -0.0975 1.4180 -1.4825

Vibrational wavenumbers, cm⁻¹: 20, 49, 69, 86, 129, 148, 157, 170, 193, 235, 294, 332, 366, 386, 482, 586, 604, 679, 756, 766, 793, 883, 909, 919, 939, 941, 960, 1002, 1009, 1038, 1068, 1118, 1131, 1172, 1186, 1204, 1210, 1221, 1235, 1261, 1266, 1269, 1279, 1294, 1307, 1319, 1388, 1411, 1425, 1471, 1480, 1485, 1493, 1497, 1508, 1520, 1773, 1790, 2931, 3015, 3034, 3052, 3061, 3065, 3066, 3071, 3115, 3115, 3121, 3137, 3148, 3181
Zero-point energy: 138.4 kcal/mol
Entropy at 298.15 K (vibrations below 60 cm^-1 counted as 60): 474.3 J/(mol K)
Rotational constants (GHz): 1.137, 0.657, 0.459

### COC(=O)CC(C=O)C=O, C6H8O4

18
C6H8O4
H -0.7948 -1.5115 0.8653
H -0.5364 -0.1177 1.9001
C -0.7126 0.3443 -0.1592
C 2.0632 0.4737 1.0599
H 1.5109 1.3776 1.3628
H -2.1179 0.8938 -2.2945
O 0.8511 -2.0800 -1.1058
C -0.2562 -0.5710 0.9476
C 1.2417 -0.7886 0.8699
O 0.0324 1.0210 -0.8251
H 1.5615 -1.4623 1.6730
H -3.6102 1.0636 -1.3273
C -2.5347 1.1912 -1.3364
O -2.0387 0.3347 -0.2979
H 2.7057 -1.4031 -0.6893
C 1.6418 -1.4792 -0.4233
O 3.2591 0.4895 0.9126
H -2.2658 2.2240 -1.1325

Vibrational wavenumbers, cm⁻¹: 33, 64, 102, 123, 149, 170, 184, 213, 280, 295, 377, 473, 519, 593, 664, 754, 835, 872, 897, 926, 1030, 1041, 1098, 1120, 1186, 1210, 1219, 1260, 1292, 1304, 1400, 1408, 1424, 1459, 1484, 1498, 1508, 1765, 1784, 1788, 2964, 3002, 3029, 3067, 3070, 3136, 3154, 3187
Zero-point energy: 86.4 kcal/mol
Entropy at 298.15 K (vibrations below 60 cm^-1 counted as 60): 430.6 J/(mol K)
Rotational constants (GHz): 2.293, 0.865, 0.752

### COC(=O)C[C@H](C=O)[S@](C)=O, C6H10O4S

21
C6H10O4S
O 0.4860 -1.8483 -2.5679
H -2.6856 -1.3374 -1.0644
H 0.4411 0.8542 -1.7300
H 0.9739 -1.1211 -0.1832
C 1.0079 0.7415 0.8535
O 1.1178 1.8945 0.5190
H -1.3358 -2.4282 -0.6025
C -1.5103 1.1529 -0.9511
H -1.7166 1.9104 -1.7229
S -0.7350 -1.0228 -2.4279
C 2.2122 1.1921 2.7975
H 2.5460 0.6391 3.6672
C -1.8812 -1.9747 -1.4263
H 1.5427 1.9979 3.0851
O 1.5172 0.2393 1.9821
C -0.3095 0.2736 -1.1908
C 0.2788 -0.3185 0.0685
O -2.2354 1.0290 0.0063
H 3.0582 1.6053 2.2551
H -0.4974 -0.7298 0.7120
H -2.2752 -2.7491 -2.0791

Vibrational wavenumbers, cm⁻¹: 31, 46, 61, 81, 115, 149, 169, 176, 206, 234, 256, 308, 316, 341, 404, 461, 576, 641, 693, 711, 746, 881, 916, 950, 955, 1000, 1023, 1041, 1114, 1141, 1186, 1195, 1219, 1236, 1254, 1338, 1353, 1408, 1422, 1454, 1461, 1478, 1483, 1498, 1508, 1767, 1790, 2974, 3052, 3066, 3069, 3079, 3125, 3153, 3161, 3163, 3185
Zero-point energy: 101.2 kcal/mol
Entropy at 298.15 K (vibrations below 60 cm^-1 counted as 60): 479.3 J/(mol K)
Rotational constants (GHz): 1.646, 0.546, 0.480